Computed geometry and vibrations (isolated molecules, Å, at the energy minimum):

C=CO[C@@H](/C=C\C(F)F)c1ccc(OC)cc1, C13H14F2O2:

Vibrational wavenumbers, cm⁻¹: 19, 25, 29, 52, 69, 98, 121, 146, 157, 174, 229, 258, 270, 304, 328, 370, 410, 421, 455, 461, 493, 540, 577, 600, 628, 644, 655, 709, 737, 752, 804, 826, 841, 847, 874, 950, 968, 982, 988, 993, 1007, 1030, 1050, 1078, 1082, 1129, 1147, 1156, 1183, 1195, 1212, 1221, 1237, 1258, 1284, 1306, 1331, 1338, 1357, 1367, 1378, 1392, 1446, 1454, 1460, 1480, 1507, 1518, 1554, 1632, 1663, 1678, 1722, 3022, 3044, 3091, 3111, 3160, 3170, 3171, 3179, 3191, 3197, 3208, 3208, 3221, 3274
Zero-point energy: 6.689 eV
Entropy at 298.15 K (vibrations below 60 cm^-1 counted as 60): 548.2 J/(mol K)
Rotational constants (GHz): 0.630, 0.263, 0.209

31
C=CO[C@@H](/C=C\C(F)F)c1ccc(OC)cc1
C 2.24 -1.08 2.17
C 2.63 -1.72 1.08
O 2.34 -1.43 -0.22
C 1.59 -0.24 -0.45
C 1.71 0.04 -1.92
C 2.07 1.19 -2.46
C 2.49 2.40 -1.69
F 3.33 3.15 -2.45
F 1.41 3.19 -1.40
C 0.13 -0.41 -0.08
C -0.63 0.70 0.28
C -1.99 0.59 0.57
C -2.60 -0.66 0.49
O -3.91 -0.89 0.76
C -4.69 0.23 1.13
C -1.85 -1.78 0.13
C -0.50 -1.65 -0.16
H 2.59 -1.44 3.13
H 1.58 -0.23 2.17
H 3.27 -2.59 1.12
H 2.01 0.57 0.14
H 1.41 -0.79 -2.56
H 2.06 1.32 -3.54
H 2.99 2.18 -0.75
H -0.16 1.68 0.33
H -2.54 1.47 0.85
H -5.70 -0.15 1.29
H -4.32 0.68 2.05
H -4.71 0.97 0.34
H -2.34 -2.74 0.08
H 0.08 -2.52 -0.43

C=CO[C@@H](/C=C/C(F)F)c1cccs1, C10H10F2OS:

Vibrational wavenumbers, cm⁻¹: 32, 34, 48, 70, 107, 126, 134, 197, 215, 234, 246, 300, 378, 458, 514, 533, 576, 591, 631, 664, 688, 709, 715, 736, 774, 839, 842, 851, 877, 916, 963, 987, 990, 999, 1011, 1060, 1091, 1100, 1120, 1183, 1203, 1234, 1242, 1291, 1316, 1326, 1352, 1366, 1390, 1400, 1420, 1447, 1479, 1577, 1682, 1738, 3008, 3087, 3184, 3190, 3202, 3209, 3211, 3225, 3254, 3279
Zero-point energy: 4.888 eV
Entropy at 298.15 K (vibrations below 60 cm^-1 counted as 60): 496.1 J/(mol K)
Rotational constants (GHz): 0.903, 0.348, 0.287

24
C=CO[C@@H](/C=C/C(F)F)c1cccs1
C 0.36 -0.79 -3.00
C 0.65 -1.61 -1.99
O 0.33 -1.46 -0.67
C -0.44 -0.32 -0.31
C -0.99 -0.55 1.06
C -0.78 -1.64 1.79
C -1.33 -1.81 3.16
F -2.06 -2.96 3.23
F -2.16 -0.79 3.50
C 0.37 0.94 -0.35
C -0.02 2.17 -0.81
C 0.98 3.17 -0.63
C 2.10 2.67 -0.04
S 1.96 1.00 0.30
H -0.15 0.15 -2.89
H 0.68 -1.08 -3.99
H 1.20 -2.52 -2.13
H -1.27 -0.21 -1.02
H -1.58 0.26 1.46
H -0.19 -2.46 1.41
H -0.56 -1.87 3.93
H -0.99 2.35 -1.26
H 0.87 4.20 -0.93
H 3.01 3.19 0.19

C=CO[C@@H](/C=C/C(N)=O)C(F)(F)F, C7H8F3NO2:

Vibrational wavenumbers, cm⁻¹: 35, 56, 65, 79, 119, 129, 154, 161, 210, 244, 265, 286, 332, 393, 469, 535, 553, 563, 582, 612, 684, 705, 709, 760, 849, 856, 900, 917, 973, 987, 1001, 1012, 1090, 1124, 1188, 1224, 1242, 1245, 1312, 1313, 1360, 1364, 1388, 1413, 1447, 1629, 1683, 1718, 1767, 3036, 3180, 3183, 3186, 3218, 3275, 3614, 3755
Zero-point energy: 4.101 eV
Entropy at 298.15 K (vibrations below 60 cm^-1 counted as 60): 489.0 J/(mol K)
Rotational constants (GHz): 1.042, 0.508, 0.397

21
C=CO[C@@H](/C=C/C(N)=O)C(F)(F)F
C -1.01 -0.65 -2.38
C -0.99 -1.59 -1.44
O -0.11 -1.71 -0.40
C 1.00 -0.85 -0.40
C 0.74 0.50 0.18
C -0.42 0.84 0.75
C -0.58 2.22 1.31
N -1.78 2.43 1.92
O 0.27 3.08 1.22
C 2.08 -1.58 0.39
F 3.19 -0.84 0.43
F 2.39 -2.74 -0.18
F 1.70 -1.82 1.64
H -0.32 0.18 -2.42
H -1.77 -0.72 -3.14
H -1.70 -2.39 -1.40
H 1.40 -0.75 -1.42
H 1.53 1.23 0.14
H -1.23 0.14 0.82
H -2.45 1.70 2.04
H -1.94 3.33 2.34

C=CO[C@@H](/C=C\C(N)=O)CC(C)=O, C9H13NO3:

Vibrational wavenumbers, cm⁻¹: 34, 45, 56, 69, 73, 146, 154, 175, 190, 191, 225, 249, 325, 363, 387, 421, 452, 521, 540, 548, 582, 627, 707, 713, 742, 806, 819, 826, 838, 868, 959, 986, 993, 998, 1013, 1066, 1089, 1106, 1130, 1209, 1235, 1243, 1268, 1302, 1321, 1349, 1359, 1390, 1398, 1450, 1451, 1461, 1480, 1488, 1629, 1676, 1689, 1745, 1776, 3040, 3060, 3097, 3111, 3127, 3158, 3162, 3178, 3179, 3206, 3273, 3613, 3754
Zero-point energy: 5.760 eV
Entropy at 298.15 K (vibrations below 60 cm^-1 counted as 60): 507.0 J/(mol K)
Rotational constants (GHz): 0.978, 0.552, 0.425

26
C=CO[C@@H](/C=C\C(N)=O)CC(C)=O
C 2.47 -0.84 1.15
C 1.59 -1.84 1.14
O 0.35 -1.86 0.58
C -0.08 -0.65 -0.04
C 0.61 -0.49 -1.36
C 0.78 0.65 -2.04
C 0.34 1.98 -1.55
N 0.76 3.03 -2.30
O -0.34 2.14 -0.55
C -1.59 -0.79 -0.22
C -2.34 -0.96 1.09
C -1.92 -0.08 2.24
O -3.25 -1.75 1.18
H 2.29 0.12 0.70
H 3.41 -1.00 1.66
H 1.80 -2.80 1.60
H 0.13 0.19 0.61
H 0.97 -1.41 -1.80
H 1.28 0.62 -3.00
H 1.39 2.91 -3.07
H 0.54 3.95 -1.99
H -1.82 -1.64 -0.87
H -1.95 0.13 -0.69
H -2.66 -0.13 3.02
H -0.96 -0.43 2.62
H -1.78 0.95 1.90